Enthalpies of homolysis of CC(C)(N)n1cncn1, calculated (gas phase, 298.15 K, some bonds left out, from a machine-learned potential, ±2 kJ/mol)

bond: radicals formed | enthalpy of homolysis (kJ/mol)
C-C: methyl radical ([CH3]) + C[C](N)n1cncn1 | 337.2
C-N: C[C](C)n1cncn1 + amino radical ([NH2]) | 347.8
C-N: C[C](C)N + C1=NC=N[N]1 | 387.3
N-H: CC(C)([NH])n1cncn1 + hydrogen atom ([H]) | 423.6
C-H: [CH2]C(C)(N)n1cncn1 + hydrogen atom ([H]) | 432.4
C-H: CC(C)(N)n1cn[c]n1 + hydrogen atom ([H]) | 493.7